Computed reaction energies (gas phase, 298.15 K, machine-learned potential, ±0.6 kcal/mol):

reaction: type | ΔH (kcal/mol)
CN(C)c1cncnn1 + O[N+](=O)[O-] (nitric acid) = CN(C)c1cnc([N+](=O)[O-])nn1 + O (water): nitration of the aromatic ring with nitric acid | -23.8
CN(C)c1cncnn1 + O[N+](=O)[O-] (nitric acid) = CN(C)c1nncnc1[N+](=O)[O-] + O (water): nitration of the aromatic ring with nitric acid | -22.4
CN(C)c1cncnn1 + ClCl (chlorine) = CN(C)c1cnc(Cl)nn1 + Cl (hydrogen chloride): chlorination of the aromatic ring | -28.1
CN(C)c1cncnn1 + ClCl (chlorine) = CN(CCl)c1cncnn1 + Cl (hydrogen chloride): chlorination of a saturated carbon | -31.6
CN(C)c1cncnn1 + ClCl (chlorine) = CN(C)c1nncnc1Cl + Cl (hydrogen chloride): chlorination of the aromatic ring | -27.7
CN(C)c1cnn(C)n1 + ClCl (chlorine) = CN(C)c1cnn(CCl)n1 + Cl (hydrogen chloride): chlorination of a saturated carbon | -27.2
CN(C)c1cnn(C)n1 + ClCl (chlorine) = CN(CCl)c1cnn(C)n1 + Cl (hydrogen chloride): chlorination of a saturated carbon | -32.9
CN(C)c1cnn(C)n1 + O[N+](=O)[O-] (nitric acid) = CN(C)c1nn(C)nc1[N+](=O)[O-] + O (water): nitration of the aromatic ring with nitric acid | -23.6
CN(C)c1cnn(C)n1 + ClCl (chlorine) = CN(C)c1nn(C)nc1Cl + Cl (hydrogen chloride): chlorination of the aromatic ring | -25.6